Bonds broken and formed (calculated, gas phase, 298.15 K, bond dissociation enthalpies in kcal/mol, ±0.6 kcal/mol):

CC1CC(S(C)(=O)=O)CCC1C(C)(C)C + Br -> CC(C)(C)Br + CC1CCCC(S(C)(=O)=O)C1; broken C-C in CC1CC(S(C)(=O)=O)CCC1C(C)(C)C 79.7, Br-H in Br 87.2; formed C-Br in CC(C)(C)Br 71.1, C-H in CC1CCCC(S(C)(=O)=O)C1 99.6; ΔH 166.9 - 170.7 = -3.8 kcal/mol